Calculated isomers (gas phase, 298.15 K):

**C6H7FN2O3 (±0.9 kJ/mol)**

{"isomer": "CO/C=C/COc1nonc1F", "delta_h_relative_to_the_lowest_isomer_listed_kj_per_mol": 0.0}
{"isomer": "CO/C=C\\COc1nonc1F", "delta_h_relative_to_the_lowest_isomer_listed_kj_per_mol": 7.5}

**C10H16N6OS (±3 kJ/mol)**

{"isomer": "C[C@H]1C[C@@H](C(N)=O)[C@H](/N=N/c2ncsn2)C[C@H]1N", "delta_h_relative_to_the_lowest_isomer_listed_kj_per_mol": 0.0}
{"isomer": "CS[C@H](NCC(C)(C)c1cnn[nH]1)c1conn1", "delta_h_relative_to_the_lowest_isomer_listed_kj_per_mol": 234.0}

**C11H12FNO2 (±3 kJ/mol)**

{"isomer": "C=C(C)N[C@H](C(=O)O)c1ccc(F)cc1", "delta_h_relative_to_the_lowest_isomer_listed_kj_per_mol": 0.0}
{"isomer": "O=C(O)[C@H](NC1CC1)c1ccc(F)cc1", "delta_h_relative_to_the_lowest_isomer_listed_kj_per_mol": 65.2}
{"isomer": "COc1ccc(C[C@](O)(C#N)CF)cc1", "delta_h_relative_to_the_lowest_isomer_listed_kj_per_mol": 90.0}
{"isomer": "COCC[C@](O)(C#N)c1ccc(F)cc1", "delta_h_relative_to_the_lowest_isomer_listed_kj_per_mol": 90.1}
{"isomer": "CCCC(=O)O/N=C/c1ccc(F)cc1", "delta_h_relative_to_the_lowest_isomer_listed_kj_per_mol": 129.7}

**C20H27NO2S (±1.4 kJ/mol)**

{"isomer": "CC(C)(C)[C@H]1C[C@H]2C[C@H]2C[C@@]1(S)CC(=O)c1cccc(/C=N/O)c1", "delta_h_relative_to_the_lowest_isomer_listed_kj_per_mol": 0.0}
{"isomer": "CC(C)(C)[C@H]1C[C@H]2C[C@H]2C[C@]1(S)CC(=O)c1cccc(/C=N/O)c1", "delta_h_relative_to_the_lowest_isomer_listed_kj_per_mol": 1.3}
{"isomer": "CC(C)(C)[C@H]1C[C@H]2C[C@H]2C[C@]1(S)CC(=O)c1cccc(/C=N\\O)c1", "delta_h_relative_to_the_lowest_isomer_listed_kj_per_mol": 6.2}

**C7H12O (±0.8 kJ/mol)**

{"isomer": "COC/C=C/C1CC1", "delta_h_relative_to_the_lowest_isomer_listed_kj_per_mol": 0.0}
{"isomer": "COC/C=C\\C1CC1", "delta_h_relative_to_the_lowest_isomer_listed_kj_per_mol": 3.9}

**C11H16O (±0.9 kJ/mol)**

{"isomer": "C=C/C=C(/C(=O)CC=C)C(C)C", "delta_h_relative_to_the_lowest_isomer_listed_kj_per_mol": 0.0}
{"isomer": "C=C/C=C(\\C(=O)CC=C)C(C)C", "delta_h_relative_to_the_lowest_isomer_listed_kj_per_mol": 5.8}

**C9H5F3O (±2 kJ/mol)**

{"isomer": "FC(F)(F)c1cc2ccccc2o1", "delta_h_relative_to_the_lowest_isomer_listed_kj_per_mol": 0.0}
{"isomer": "O=C=Cc1ccc(C(F)(F)F)cc1", "delta_h_relative_to_the_lowest_isomer_listed_kj_per_mol": 34.1}

**C13H18N4OS (±1.2 kJ/mol)**

{"isomer": "CC[C@H]1CCCN[C@@H]1CSc1cnc2onnc2c1", "delta_h_relative_to_the_lowest_isomer_listed_kj_per_mol": 0.0}
{"isomer": "CC[C@H]1CCCN[C@H]1CSc1cnc2onnc2c1", "delta_h_relative_to_the_lowest_isomer_listed_kj_per_mol": 10.2}